Enthalpies of isomers (computed, isolated molecules, 298.15 K):

C7H8S2 (±1.7 kJ/mol):

{"isomer": "C#CCSSCC#CC", "relative_enthalpy_kj_per_mol": 324.1}
{"isomer": "C/C(S)=C/c1cccs1", "relative_enthalpy_kj_per_mol": 48.9}
{"isomer": "CSc1ccccc1S", "relative_enthalpy_kj_per_mol": 0.0}
{"isomer": "C=C(C)c1ccc(S)s1", "relative_enthalpy_kj_per_mol": 57.9}
{"isomer": "C#C[C@@H](C=C)S/C=C\\S", "relative_enthalpy_kj_per_mol": 300.2}
{"isomer": "CSc1cccc(S)c1", "relative_enthalpy_kj_per_mol": 3.8}

C8H8O (±0.8 kJ/mol):

{"isomer": "C#C/C=C/OCCC#C", "relative_enthalpy_kj_per_mol": 0.0}
{"isomer": "C#C/C=C\\OCCC#C", "relative_enthalpy_kj_per_mol": 6.8}

C10H16FN (±0.9 kJ/mol):

{"isomer": "C#C[C@@H]1CC[C@@](C)(F)C[C@H]1CN", "relative_enthalpy_kj_per_mol": 6.5}
{"isomer": "C#C[C@@H]1CC[C@@](C)(F)C[C@@H]1CN", "relative_enthalpy_kj_per_mol": 0.0}
{"isomer": "C#C[C@@H]1CC[C@](C)(F)C[C@@H]1CN", "relative_enthalpy_kj_per_mol": 5.7}
{"isomer": "C#C[C@@H]1CC[C@](C)(F)C[C@H]1CN", "relative_enthalpy_kj_per_mol": 0.9}

C13H16O2 (±1 kJ/mol):

{"isomer": "COC(=O)[C@@H]1CCC[C@H]1c1ccccc1", "relative_enthalpy_kj_per_mol": 0.0}
{"isomer": "COC(=O)[C@@H]1CCC[C@@H]1c1ccccc1", "relative_enthalpy_kj_per_mol": 1.0}

C7H16O2Si (±0.8 kJ/mol):

{"isomer": "O[C@@H](C[SiH3])[C@@H](O)C1CCC1", "relative_enthalpy_kj_per_mol": 0.0}
{"isomer": "O[C@H](C1CCC1)[C@@H](O)C[SiH3]", "relative_enthalpy_kj_per_mol": 1.8}

C11H8N6O3S2 (±1.3 kJ/mol):

{"isomer": "O=S(=O)(c1nnsn1)[C@@H](O)/C=C/c1cc2ncccc2nn1", "relative_enthalpy_kj_per_mol": 8.4}
{"isomer": "O=S(=O)(c1nnsn1)[C@@H](O)/C=C\\c1cc2ncccc2nn1", "relative_enthalpy_kj_per_mol": 0.0}

C9H16N4O2 (±1 kJ/mol):

{"isomer": "CO[C@@H]1CC[C@H](Oc2nnc[nH]2)CNC1", "relative_enthalpy_kj_per_mol": 0.0}
{"isomer": "CO[C@@H]1CC[C@@H](Oc2nnc[nH]2)CNC1", "relative_enthalpy_kj_per_mol": 2.4}

C10H13BrN2 (±2 kJ/mol):

{"isomer": "BrN1CCN(c2ccccc2)CC1", "relative_enthalpy_kj_per_mol": 117.9}
{"isomer": "BrCNc1cccc2c1CCNC2", "relative_enthalpy_kj_per_mol": 0.0}